Computed conformers (gas phase, atoms numbered as in the SMILES, hydrogens last, ±0.1 kcal/mol)

C1CCCC(CN[C@@]23NCC[C@H]2CSN3)CCC1:

conformer: shape | ΔE (kcal/mol)
- 1: C4-C5-C6-N7 -172°; C5-C6-N7-C8 58°; C6-N7-C8-N9 47° | 0.00
- 2: C4-C5-C6-N7 -58°; C5-C6-N7-C8 178°; C6-N7-C8-N9 73° | 0.18
- 3: C4-C5-C6-N7 61°; C5-C6-N7-C8 177°; C6-N7-C8-N9 69° | 0.36
- 4: C4-C5-C6-N7 63°; C5-C6-N7-C8 177°; C6-N7-C8-N9 66° | 0.57
- 5: C4-C5-C6-N7 -65°; C5-C6-N7-C8 163°; C6-N7-C8-N9 66° | 1.11

c1ccc(C[C@@H](c2ccccc2)C2CC2)cc1:

- 1: C3-C4-C5-C6 82°; C4-C5-C6-C7 61°; C5-C6-C7-C8 -105°; C5-C6-C13-C14 156° | 0.00
- 2: C3-C4-C5-C6 88°; C4-C5-C6-C7 63°; C5-C6-C7-C8 70°; C5-C6-C13-C14 154° | 0.01
- 3: C3-C4-C5-C6 90°; C4-C5-C6-C7 -67°; C5-C6-C7-C8 88°; C5-C6-C13-C14 152° | 0.34
- 4: C3-C4-C5-C6 -77°; C4-C5-C6-C7 172°; C5-C6-C7-C8 68°; C5-C6-C13-C14 159° | 0.64
- 5: C3-C4-C5-C6 71°; C4-C5-C6-C7 60°; C5-C6-C7-C8 44°; C5-C6-C13-C14 -87° | 1.39